Electron affinities of radicals, calculated (gas phase, 298.15 K, machine-learned potential, ±0.5 kcal/mol)

{"radical": "[NH]C(=O)C(O)(O)Cc1ccc(Cl)cc1", "anion": "[NH-]C(=O)C(O)(O)Cc1ccc(Cl)cc1", "electron_affinity_kcal_per_mol": 86.1}
{"radical": "NC(=O)C([O])(O)Cc1ccc(Cl)cc1", "anion": "NC(=O)C([O-])(O)Cc1ccc(Cl)cc1", "electron_affinity_kcal_per_mol": 75.1}
{"radical": "CCC1[CH]C(=O)N(S(C)(=O)=O)C1", "anion": "CCC1[CH-]C(=O)N(S(C)(=O)=O)C1", "electron_affinity_kcal_per_mol": 54.2}
{"radical": "[CH2]S(=O)(=O)N1CC(CC)CC1=O", "anion": "[CH2-]S(=O)(=O)N1CC(CC)CC1=O", "electron_affinity_kcal_per_mol": 58.4}
{"radical": "C=CC[N]C(=O)C(N)C#N", "anion": "C=CC[N-]C(=O)C(N)C#N", "electron_affinity_kcal_per_mol": 80.4}
{"radical": "C=CCNC(=O)[C](N)C#N", "anion": "C=CCNC(=O)[C-](N)C#N", "electron_affinity_kcal_per_mol": 50.0}
{"radical": "C=CCNC(=O)C([NH])C#N", "anion": "C=CCNC(=O)C([NH-])C#N", "electron_affinity_kcal_per_mol": 55.6}